Computed conformers of CC[C@@]1(CC(C)C)O[C@@H]2OCC[C@@H]2[C@H]1C(F)(F)F (gas phase, atoms numbered as in the SMILES, hydrogens last, ±0.4 kJ/mol):

conformer: shape | relative energy (kJ/mol)
- 1: C1-C2-C3-C4 -67°; C2-C3-C4-C5 170°; C3-C4-C5-C6 -85°; C13-C14-C15-F16 53° | 0.0
- 2: C1-C2-C3-C4 -168°; C2-C3-C4-C5 48°; C3-C4-C5-C6 180°; C13-C14-C15-F16 -64° | 5.6
- 3: C1-C2-C3-C4 -166°; C2-C3-C4-C5 169°; C3-C4-C5-C6 -85°; C13-C14-C15-F16 -64° | 5.8
- 4: C1-C2-C3-C4 -71°; C2-C3-C4-C5 150°; C3-C4-C5-C6 -171°; C13-C14-C15-F16 53° | 6.6
- 5: C1-C2-C3-C4 -167°; C2-C3-C4-C5 166°; C3-C4-C5-C6 148°; C13-C14-C15-F16 -65° | 15.0